# Bond dissociation enthalpies of OC(O)COC(F)(F)F (calculated, isolated molecules, 298.15 K, from a machine-learned potential, ±2 kJ/mol)

bond  radicals formed                            bond dissociation enthalpy (kJ/mol)
C-F   OC(O)CO[C](F)F + fluorine atom ([F])       536.2
O-H   [O]C(O)COC(F)(F)F + hydrogen atom ([H])    451.6
C-O   [O]CC(O)O + F[C](F)F                       433.8
C-H   OC(O)[CH]OC(F)(F)F + hydrogen atom ([H])   424.3
C-O   hydroxyl radical ([OH]) + O[CH]COC(F)(F)F  413.2
C-O   [CH2]C(O)O + [O]C(F)(F)F                   412.6
C-H   O[C](O)COC(F)(F)F + hydrogen atom ([H])    402.5
C-C   O[CH]O + [CH2]OC(F)(F)F                    380.2